**Calculated enthalpies of homolysis (gas phase, 298.15 K, some bonds left out, machine-learned potential, ±0.5 kcal/mol)**

**CC(=O)CNC(=O)CO**

{"bond": "C-C", "radicals_formed": "[CH3] + O=[C]CNC(=O)CO", "enthalpy_of_homolysis_kcal_per_mol": 87.9}
{"bond": "C-C", "radicals_formed": "C[C]=O + [CH2]NC(=O)CO", "enthalpy_of_homolysis_kcal_per_mol": 79.0}
{"bond": "C-N", "radicals_formed": "[CH2]C(C)=O + [NH]C(=O)CO", "enthalpy_of_homolysis_kcal_per_mol": 92.7}
{"bond": "C-N", "radicals_formed": "CC(=O)C[NH] + O=[C]CO", "enthalpy_of_homolysis_kcal_per_mol": 100.2}
{"bond": "C-C", "radicals_formed": "CC(=O)CN[C]=O + [CH2]O", "enthalpy_of_homolysis_kcal_per_mol": 86.8}
{"bond": "C-O", "radicals_formed": "[CH2]C(=O)NCC(C)=O + [OH]", "enthalpy_of_homolysis_kcal_per_mol": 91.9}
{"bond": "C-H", "radicals_formed": "[CH2]C(=O)CNC(=O)CO + [H]", "enthalpy_of_homolysis_kcal_per_mol": 96.3}
{"bond": "N-H", "radicals_formed": "CC(=O)C[N]C(=O)CO + [H]", "enthalpy_of_homolysis_kcal_per_mol": 109.7}
{"bond": "C-H", "radicals_formed": "CC(=O)CNC(=O)[CH]O + [H]", "enthalpy_of_homolysis_kcal_per_mol": 85.0}
{"bond": "O-H", "radicals_formed": "CC(=O)CNC(=O)C[O] + [H]", "enthalpy_of_homolysis_kcal_per_mol": 106.4}

**CC(=O)CNC(=O)COC(C)=O**

{"bond": "C-C", "radicals_formed": "[CH3] + CC(=O)OCC(=O)NC[C]=O", "enthalpy_of_homolysis_kcal_per_mol": 87.0}
{"bond": "C-C", "radicals_formed": "C[C]=O + [CH2]NC(=O)COC(C)=O", "enthalpy_of_homolysis_kcal_per_mol": 78.3}
{"bond": "C-N", "radicals_formed": "[CH2]C(C)=O + CC(=O)OCC([NH])=O", "enthalpy_of_homolysis_kcal_per_mol": 93.0}
{"bond": "C-N", "radicals_formed": "CC(=O)C[NH] + CC(=O)OC[C]=O", "enthalpy_of_homolysis_kcal_per_mol": 99.2}
{"bond": "C-C", "radicals_formed": "CC(=O)CN[C]=O + [CH2]OC(C)=O", "enthalpy_of_homolysis_kcal_per_mol": 87.0}
{"bond": "C-O", "radicals_formed": "[CH2]C(=O)NCC(C)=O + CC([O])=O", "enthalpy_of_homolysis_kcal_per_mol": 84.2}
{"bond": "C-O", "radicals_formed": "CC(=O)CNC(=O)C[O] + C[C]=O", "enthalpy_of_homolysis_kcal_per_mol": 98.7}
{"bond": "C-C", "radicals_formed": "CC(=O)CNC(=O)CO[C]=O + [CH3]", "enthalpy_of_homolysis_kcal_per_mol": 95.3}
{"bond": "C-H", "radicals_formed": "[CH2]C(=O)CNC(=O)COC(C)=O + [H]", "enthalpy_of_homolysis_kcal_per_mol": 96.4}
{"bond": "C-H", "radicals_formed": "CC(=O)[CH]NC(=O)COC(C)=O + [H]", "enthalpy_of_homolysis_kcal_per_mol": 82.0}
{"bond": "N-H", "radicals_formed": "CC(=O)C[N]C(=O)COC(C)=O + [H]", "enthalpy_of_homolysis_kcal_per_mol": 109.9}
{"bond": "C-H", "radicals_formed": "CC(=O)CNC(=O)[CH]OC(C)=O + [H]", "enthalpy_of_homolysis_kcal_per_mol": 92.7}
{"bond": "C-H", "radicals_formed": "[CH2]C(=O)OCC(=O)NCC(C)=O + [H]", "enthalpy_of_homolysis_kcal_per_mol": 98.5}

**CC(=O)CNC(=O)COC(F)(F)F**

{"bond": "C-C", "radicals_formed": "[CH3] + O=[C]CNC(=O)COC(F)(F)F", "enthalpy_of_homolysis_kcal_per_mol": 87.9}
{"bond": "C-C", "radicals_formed": "C[C]=O + [CH2]NC(=O)COC(F)(F)F", "enthalpy_of_homolysis_kcal_per_mol": 78.2}
{"bond": "C-N", "radicals_formed": "[CH2]C(C)=O + [NH]C(=O)COC(F)(F)F", "enthalpy_of_homolysis_kcal_per_mol": 95.1}
{"bond": "C-N", "radicals_formed": "CC(=O)C[NH] + O=[C]COC(F)(F)F", "enthalpy_of_homolysis_kcal_per_mol": 101.3}
{"bond": "C-C", "radicals_formed": "CC(=O)CN[C]=O + [CH2]OC(F)(F)F", "enthalpy_of_homolysis_kcal_per_mol": 87.8}
{"bond": "C-O", "radicals_formed": "[CH2]C(=O)NCC(C)=O + [O]C(F)(F)F", "enthalpy_of_homolysis_kcal_per_mol": 93.6}
{"bond": "C-O", "radicals_formed": "CC(=O)CNC(=O)C[O] + F[C](F)F", "enthalpy_of_homolysis_kcal_per_mol": 103.2}
{"bond": "C-F", "radicals_formed": "CC(=O)CNC(=O)CO[C](F)F + [F]", "enthalpy_of_homolysis_kcal_per_mol": 128.1}
{"bond": "C-H", "radicals_formed": "[CH2]C(=O)CNC(=O)COC(F)(F)F + [H]", "enthalpy_of_homolysis_kcal_per_mol": 96.4}
{"bond": "C-H", "radicals_formed": "CC(=O)[CH]NC(=O)COC(F)(F)F + [H]", "enthalpy_of_homolysis_kcal_per_mol": 82.9}
{"bond": "N-H", "radicals_formed": "CC(=O)C[N]C(=O)COC(F)(F)F + [H]", "enthalpy_of_homolysis_kcal_per_mol": 113.2}
{"bond": "C-H", "radicals_formed": "CC(=O)CNC(=O)[CH]OC(F)(F)F + [H]", "enthalpy_of_homolysis_kcal_per_mol": 94.2}

**CC(=O)CNC(=O)CS**

{"bond": "C-C", "radicals_formed": "[CH3] + O=[C]CNC(=O)CS", "enthalpy_of_homolysis_kcal_per_mol": 86.6}
{"bond": "C-C", "radicals_formed": "C[C]=O + [CH2]NC(=O)CS", "enthalpy_of_homolysis_kcal_per_mol": 77.8}
{"bond": "C-N", "radicals_formed": "[CH2]C(C)=O + [NH]C(=O)CS", "enthalpy_of_homolysis_kcal_per_mol": 92.9}
{"bond": "C-N", "radicals_formed": "CC(=O)C[NH] + O=[C]CS", "enthalpy_of_homolysis_kcal_per_mol": 98.7}
{"bond": "C-C", "radicals_formed": "CC(=O)CN[C]=O + [CH2]S", "enthalpy_of_homolysis_kcal_per_mol": 82.1}
{"bond": "C-S", "radicals_formed": "[CH2]C(=O)NCC(C)=O + [SH]", "enthalpy_of_homolysis_kcal_per_mol": 70.9}
{"bond": "C-H", "radicals_formed": "[CH2]C(=O)CNC(=O)CS + [H]", "enthalpy_of_homolysis_kcal_per_mol": 96.3}
{"bond": "C-H", "radicals_formed": "CC(=O)[CH]NC(=O)CS + [H]", "enthalpy_of_homolysis_kcal_per_mol": 82.0}
{"bond": "N-H", "radicals_formed": "CC(=O)C[N]C(=O)CS + [H]", "enthalpy_of_homolysis_kcal_per_mol": 109.6}
{"bond": "C-H", "radicals_formed": "CC(=O)CNC(=O)[CH]S + [H]", "enthalpy_of_homolysis_kcal_per_mol": 90.0}
{"bond": "S-H", "radicals_formed": "CC(=O)CNC(=O)C[S] + [H]", "enthalpy_of_homolysis_kcal_per_mol": 87.0}

**CC(=O)CNC(=O)C[N+](=O)[O-]**

{"bond": "C-C", "radicals_formed": "[CH3] + O=[C]CNC(=O)C[N+](=O)[O-]", "enthalpy_of_homolysis_kcal_per_mol": 86.9}
{"bond": "C-C", "radicals_formed": "C[C]=O + [CH2]NC(=O)C[N+](=O)[O-]", "enthalpy_of_homolysis_kcal_per_mol": 77.8}
{"bond": "C-N", "radicals_formed": "[CH2]C(C)=O + [NH]C(=O)C[N+](=O)[O-]", "enthalpy_of_homolysis_kcal_per_mol": 94.0}
{"bond": "C-N", "radicals_formed": "CC(=O)C[NH] + O=[C]C[N+](=O)[O-]", "enthalpy_of_homolysis_kcal_per_mol": 100.4}
{"bond": "C-C", "radicals_formed": "CC(=O)CN[C]=O + [CH2][N+](=O)[O-]", "enthalpy_of_homolysis_kcal_per_mol": 85.4}
{"bond": "C-H", "radicals_formed": "[CH2]C(=O)CNC(=O)C[N+](=O)[O-] + [H]", "enthalpy_of_homolysis_kcal_per_mol": 98.2}
{"bond": "C-H", "radicals_formed": "CC(=O)[CH]NC(=O)C[N+](=O)[O-] + [H]", "enthalpy_of_homolysis_kcal_per_mol": 83.4}
{"bond": "N-H", "radicals_formed": "CC(=O)C[N]C(=O)C[N+](=O)[O-] + [H]", "enthalpy_of_homolysis_kcal_per_mol": 110.7}
{"bond": "C-H", "radicals_formed": "CC(=O)CNC(=O)[CH][N+](=O)[O-] + [H]", "enthalpy_of_homolysis_kcal_per_mol": 97.9}
{"bond": "C-N", "radicals_formed": "[CH2]C(=O)NCC(C)=O + O=[N+][O-]", "enthalpy_of_homolysis_kcal_per_mol": 54.2}

**CC(=O)NCBr**

{"bond": "C-C", "radicals_formed": "[CH3] + O=[C]NCBr", "enthalpy_of_homolysis_kcal_per_mol": 89.9}
{"bond": "C-N", "radicals_formed": "C[C]=O + [NH]CBr", "enthalpy_of_homolysis_kcal_per_mol": 96.1}
{"bond": "C-N", "radicals_formed": "CC([NH])=O + [CH2]Br", "enthalpy_of_homolysis_kcal_per_mol": 95.6}
{"bond": "C-Br", "radicals_formed": "[CH2]NC(C)=O + [Br]", "enthalpy_of_homolysis_kcal_per_mol": 64.5}
{"bond": "C-H", "radicals_formed": "[CH2]C(=O)NCBr + [H]", "enthalpy_of_homolysis_kcal_per_mol": 98.2}
{"bond": "N-H", "radicals_formed": "CC(=O)[N]CBr + [H]", "enthalpy_of_homolysis_kcal_per_mol": 108.2}
{"bond": "C-H", "radicals_formed": "CC(=O)N[CH]Br + [H]", "enthalpy_of_homolysis_kcal_per_mol": 95.9}